**Reaction enthalpies from bond strengths, computed (gas phase, 298.15 K, bond dissociation enthalpies in kcal/mol, from a machine-learned potential, ±0.5 kcal/mol)**

NCc1nc(F)c[nH]1 + [H][H] (hydrogen) -> NCc1ncc[nH]1 + F (hydrogen fluoride); broken C-F in NCc1nc(F)c[nH]1 129.7, H-H in [H][H] (hydrogen) 104.1; formed C-H in NCc1ncc[nH]1 117.4, F-H in F (hydrogen fluoride) 136.3; ΔH 233.8 - 253.7 = -19.9 kcal/mol